**Calculated bond dissociation enthalpies (gas phase, 298.15 K, machine-learned potential, ±2 kJ/mol)**

**C=Cc1cc(SC)ccc1N**

bond: radicals formed; bond dissociation enthalpy (kJ/mol)
- C-C: vinyl radical, [CH]=C + CSc1c[c]c(N)cc1; 485
- C-H: C=Cc1cc(SC)c[c]c1N + hydrogen atom, [H]; 473
- C-H: C=Cc1[c]c(SC)ccc1N + hydrogen atom, [H]; 473
- C-H: C=Cc1cc(SC)[c]cc1N + hydrogen atom, [H]; 471
- C-H: [CH]=Cc1cc(SC)ccc1N + hydrogen atom, [H]; 467
- C-N: C=Cc1[c]ccc(SC)c1 + amino radical, [NH2]; 433
- C-H: C=[C]c1cc(SC)ccc1N + hydrogen atom, [H]; 423
- C-H: [CH2]Sc1ccc(N)c(C=C)c1 + hydrogen atom, [H]; 391
- N-H: C=Cc1cc(SC)ccc1[NH] + hydrogen atom, [H]; 364
- C-S: C=Cc1c[c]ccc1N + C[S]; 363
- C-S: C=Cc1cc([S])ccc1N + methyl radical, [CH3]; 265

**C=Cc1ccc(C(C)C)c(C2CC2)c1**

- C-C: vinyl radical, [CH]=C + CC(C)c1cc[c]cc1C1CC1; 486
- C-H: C=Cc1[c]cc(C(C)C)c(C2CC2)c1 + hydrogen atom, [H]; 469
- C-H: C=Cc1[c]c(C2CC2)c(C(C)C)cc1 + hydrogen atom, [H]; 466
- C-H: C=Cc1c[c]c(C(C)C)c(C2CC2)c1 + hydrogen atom, [H]; 466
- C-C: C=Cc1c[c]c(C(C)C)cc1 + [CH]1CC1; 464
- C-H: [CH]=Cc1ccc(C(C)C)c(C2CC2)c1 + hydrogen atom, [H]; 464
- C-H: C=Cc1ccc(C(C)C)c(C2[CH]C2)c1 + hydrogen atom, [H]; 454
- C-H: C=[C]c1ccc(C(C)C)c(C2CC2)c1 + hydrogen atom, [H]; 432
- C-H: [CH2]C(C)c1ccc(C=C)cc1C1CC1 + hydrogen atom, [H]; 424
- C-C: C=Cc1cc[c]c(C2CC2)c1 + isopropyl radical, C[CH]C; 414
- C-H: C=Cc1ccc(C(C)C)c([C]2CC2)c1 + hydrogen atom, [H]; 404
- C-H: C=Cc1ccc([C](C)C)c(C2CC2)c1 + hydrogen atom, [H]; 373
- C-C: C=Cc1ccc([CH]C)c(C2CC2)c1 + methyl radical, [CH3]; 310